## Bond lengths and angles (calculated, isolated molecules, atoms numbered as in the SMILES, hydrogens last)

### c1cc(NCc2oncc2Sc2nnns2)c2[nH]cnc2c1

bond     length (Å)
C1:C2    1.407
C2:C3    1.388
C3-N4    1.408
N4-C5    1.455
C5-C6    1.494
C6:O7    1.333
O7:N8    1.401
N8:C9    1.303
C9:C10   1.423
C10-S11  1.741
S11-C12  1.744
C12:N13  1.313
N13:N14  1.356
N14:N15  1.273
N15:S16  1.682
C3:C17   1.401
C17:N18  1.382
N18:C19  1.367
C19:N20  1.305
N20:C21  1.387
C21:C22  1.398
C22:C1   1.381
C10:C6   1.368
S16:C12  1.703
C21:C17  1.402

angle       value (degrees)
C2-C1-C22   122.1
C1-C2-C3    121.7
C2-C3-N4    124.0
C2-C3-C17   115.9
N4-C3-C17   120.0
C3-N4-C5    118.9
N4-C5-C6    112.3
C5-C6-O7    118.3
C5-C6-C10   132.4
O7-C6-C10   109.1
C6-O7-N8    109.8
O7-N8-C9    105.4
N8-C9-C10   111.7
C9-C10-S11  127.1

### c1cc(NCn2cccn2)c2ccncc2c1

bond     length (Å)
C1:C2    1.410
C2:C3    1.376
C3-N4    1.418
N4-C5    1.446
C5-N6    1.451
N6:C7    1.353
C7:C8    1.377
C8:C9    1.407
C9:N10   1.330
C3:C11   1.425
C11:C12  1.416
C12:C13  1.370
C13:N14  1.360
N14:C15  1.311
C15:C16  1.419
C16:C17  1.413
C17:C1   1.371
N10:N6   1.347
C16:C11  1.416

angle      value (degrees)
C2-C1-C17  120.3
C1-C2-C3   121.4
C2-C3-N4   118.9
C2-C3-C11  119.4
N4-C3-C11  121.8
C3-N4-C5   115.0
N4-C5-N6   113.8
C5-N6-C7   128.2
C5-N6-N10  118.7
C7-N6-N10  112.4
N6-C7-C8   106.9
C7-C8-C9   104.3
C8-C9-N10  111.8
C9-N10-N6  104.7

### c1cc(Nc2cnccn2)c2nc[nH]c2c1

bond     length (Å)
C1:C2    1.409
C2:C3    1.389
C3-N4    1.388
N4-C5    1.369
C5:C6    1.416
C6:N7    1.315
N7:C8    1.347
C8:C9    1.378
C9:N10   1.342
C3:C11   1.406
C11:N12  1.385
N12:C13  1.307
C13:N14  1.367
N14:C15  1.380
C15:C16  1.396
C16:C1   1.384
N10:C5   1.327
C15:C11  1.394

angle      value (degrees)
C2-C1-C16  123.4
C1-C2-C3   120.4
C2-C3-N4   128.0
C2-C3-C11  117.0
N4-C3-C11  115.0
C3-N4-C5   130.5
N4-C5-C6   118.0
N4-C5-N10  120.8
C6-C5-N10  121.2
C5-C6-N7   122.3
C6-N7-C8   116.5
N7-C8-C9   121.2
C8-C9-N10  123.0
C9-N10-C5  115.9

### c1cc(O[C@@]23CC[C@@H]4NCCCC[C@@H]4[C@@H]2CCSC3)cnn1

bond     length (Å)
C1:C2    1.398
C2:C3    1.381
C3-O4    1.344
O4-C5    1.456
C5-C6    1.526
C6-C7    1.522
C7-C8    1.531
C8-N9    1.466
N9-C10   1.460
C10-C11  1.528
C11-C12  1.530
C12-C13  1.532
C13-C14  1.536
C14-C15  1.549
C15-C16  1.536
C16-C17  1.521
C17-S18  1.802
S18-C19  1.798
C3:C20   1.408
C20:N21  1.319
N21:N22  1.340
N22:C1   1.324
C15-C5   1.543
C19-C5   1.530
C14-C8   1.537

angle       value (degrees)
C2-C1-N22   125.4
C1-C2-C3    116.4
C2-C3-O4    130.0
C2-C3-C20   115.8
O4-C3-C20   114.2
C3-O4-C5    124.5
O4-C5-C6    111.9
O4-C5-C15   102.1
O4-C5-C19   106.6
C6-C5-C15   109.1
C6-C5-C19   115.0
C15-C5-C19  111.4
C5-C6-C7    111.1
C6-C7-C8    113.5

### c1cc(O[C@@]23CC[C@H]4NCCCC[C@@H]4[C@H]2CCSC3)cnn1

bond     length (Å)
C1:C2    1.398
C2:C3    1.380
C3-O4    1.343
O4-C5    1.442
C5-C6    1.526
C6-C7    1.517
C7-C8    1.520
C8-N9    1.456
N9-C10   1.455
C10-C11  1.531
C11-C12  1.526
C12-C13  1.533
C13-C14  1.534
C14-C15  1.550
C15-C16  1.534
C16-C17  1.521
C17-S18  1.802
S18-C19  1.795
C3:C20   1.408
C20:N21  1.319
N21:N22  1.341
N22:C1   1.324
C15-C5   1.547
C19-C5   1.532
C14-C8   1.542

angle       value (degrees)
C2-C1-N22   125.4
C1-C2-C3    116.4
C2-C3-O4    129.9
C2-C3-C20   115.8
O4-C3-C20   114.3
C3-O4-C5    124.7
O4-C5-C6    111.2
O4-C5-C15   103.0
O4-C5-C19   112.3
C6-C5-C15   110.1
C6-C5-C19   109.5
C15-C5-C19  110.7
C5-C6-C7    112.2
C6-C7-C8    111.0

### c1cc(O[C@@]23CCC[C@@H]2C[C@H]2CCCC[C@@H]2O3)nnn1

bond     length (Å)
C1:C2    1.370
C2:C3    1.394
C3-O4    1.335
O4-C5    1.454
C5-C6    1.532
C6-C7    1.543
C7-C8    1.532
C8-C9    1.526
C9-C10   1.523
C10-C11  1.522
C11-C12  1.524
C12-C13  1.526
C13-C14  1.526
C14-C15  1.526
C15-C16  1.513
C16-O17  1.430
C3:N18   1.328
N18:N19  1.332
N19:N20  1.310
N20:C1   1.346
C9-C5    1.532
C16-C11  1.519
O17-C5   1.391

angle      value (degrees)
C2-C1-N20  122.6
C1-C2-C3   114.8
C2-C3-O4   117.4
C2-C3-N18  121.9
O4-C3-N18  120.7
C3-O4-C5   120.2
O4-C5-C6   114.8
O4-C5-C9   105.4
O4-C5-O17  110.1
C6-C5-C9   105.8
C6-C5-O17  108.2
C9-C5-O17  112.6
C5-C6-C7   105.4
C6-C7-C8   105.2